Computed enthalpies of isomers (gas phase, 298.15 K)

C21H32N2 (±1 kcal/mol):

isomer	ΔH relative to the lowest isomer listed (kcal/mol)
c1cc2c(cn1)CCC[C@H]2CCC[C@@H]1CC[C@H]2CCC[C@H]2NC1	0.0
C[C@H]([C@H]1CCC[C@@H]2CCCC[C@@H]21)N(N)c1cccc2c1CCC2	9.1
C=C[C@]1(N)CC[C@H]2CC[C@H](Cc3cccc(N(C)C)c3)[C@H]2CC1	18.3

C12H16N4OS (±0.3 kcal/mol):

isomer	ΔH relative to the lowest isomer listed (kcal/mol)
O=C(N[C@]12NCC[C@H]1CCCS2)c1cccnn1	0.0
O=C(N[C@]12NCC[C@@H]1CCCS2)c1cccnn1	1.6

C8H13NOS (±0.5 kcal/mol):

isomer	ΔH relative to the lowest isomer listed (kcal/mol)
N[C@H](CCCO)c1cccs1	0.0
COCC[C@H](N)c1cccs1	10.6
C1NC[C@H]2C[C@@H]3SCC[C@]23O1	15.4
CS[C@](O)(C#N)CC1CCC1	22.1
C#CN1CC[C@H](CC)S[C@@H]1O	42.3